## Bond lengths and angles (computed, isolated molecules, atoms numbered as in the SMILES, hydrogens last)

### c1cnc2c(c1)CCOCC2

| bond | length (Å) |
| --- | --- |
| C1:C2 | 1.385 |
| C2:N3 | 1.336 |
| N3:C4 | 1.337 |
| C4:C5 | 1.404 |
| C5:C6 | 1.389 |
| C5-C7 | 1.503 |
| C7-C8 | 1.527 |
| C8-O9 | 1.411 |
| O9-C10 | 1.414 |
| C10-C11 | 1.525 |
| C6:C1 | 1.389 |
| C11-C4 | 1.503 |

| angle | value (degrees) |
| --- | --- |
| C2-C1-C6 | 118.0 |
| C1-C2-N3 | 123.4 |
| C2-N3-C4 | 118.3 |
| N3-C4-C5 | 122.8 |
| N3-C4-C11 | 116.1 |
| C5-C4-C11 | 121.1 |
| C4-C5-C6 | 117.6 |
| C4-C5-C7 | 121.4 |
| C6-C5-C7 | 120.9 |
| C5-C6-C1 | 119.8 |
| C5-C7-C8 | 114.7 |
| C7-C8-O9 | 114.0 |
| C8-O9-C10 | 114.6 |
| O9-C10-C11 | 114.1 |

### c1cnc2c(c1)CCSC2

| bond | length (Å) |
| --- | --- |
| C1:C2 | 1.389 |
| C2:N3 | 1.331 |
| N3:C4 | 1.340 |
| C4:C5 | 1.399 |
| C5:C6 | 1.394 |
| C5-C7 | 1.510 |
| C7-C8 | 1.517 |
| C8-S9 | 1.802 |
| S9-C10 | 1.800 |
| C6:C1 | 1.384 |
| C10-C4 | 1.508 |

| angle | value (degrees) |
| --- | --- |
| C2-C1-C6 | 117.9 |
| C1-C2-N3 | 123.1 |
| C2-N3-C4 | 118.6 |
| N3-C4-C5 | 122.9 |
| N3-C4-C10 | 113.5 |
| C5-C4-C10 | 123.5 |
| C4-C5-C6 | 117.2 |
| C4-C5-C7 | 123.8 |
| C6-C5-C7 | 119.0 |
| C5-C6-C1 | 120.3 |
| C5-C7-C8 | 114.0 |
| C7-C8-S9 | 110.7 |
| C8-S9-C10 | 95.6 |
| S9-C10-C4 | 114.7 |

### c1cnc2c(c1)NC2

| bond | length (Å) |
| --- | --- |
| C1:C2 | 1.393 |
| C2:N3 | 1.356 |
| N3:C4 | 1.311 |
| C4:C5 | 1.390 |
| C5:C6 | 1.376 |
| C5-N7 | 1.426 |
| N7-C8 | 1.517 |
| C6:C1 | 1.406 |
| C8-C4 | 1.517 |

| angle | value (degrees) |
| --- | --- |
| C2-C1-C6 | 122.0 |
| C1-C2-N3 | 124.7 |
| C2-N3-C4 | 111.7 |
| N3-C4-C5 | 128.0 |
| N3-C4-C8 | 142.0 |
| C5-C4-C8 | 90.0 |
| C4-C5-C6 | 121.0 |
| C4-C5-N7 | 94.7 |
| C6-C5-N7 | 144.0 |
| C5-C6-C1 | 112.6 |
| C5-N7-C8 | 88.7 |
| N7-C8-C4 | 86.2 |

### c1cnc2c(c1)NCN2

| bond | length (Å) |
| --- | --- |
| C1:C2 | 1.382 |
| C2:N3 | 1.353 |
| N3:C4 | 1.314 |
| C4:C5 | 1.405 |
| C5:C6 | 1.369 |
| C5-N7 | 1.421 |
| N7-C8 | 1.470 |
| C8-N9 | 1.469 |
| C6:C1 | 1.407 |
| N9-C4 | 1.391 |

| angle | value (degrees) |
| --- | --- |
| C2-C1-C6 | 119.7 |
| C1-C2-N3 | 124.3 |
| C2-N3-C4 | 114.6 |
| N3-C4-C5 | 125.9 |
| N3-C4-N9 | 125.4 |
| C5-C4-N9 | 108.7 |
| C4-C5-C6 | 119.0 |
| C4-C5-N7 | 109.7 |
| C6-C5-N7 | 131.2 |
| C5-C6-C1 | 116.5 |
| C5-N7-C8 | 104.3 |
| N7-C8-N9 | 105.1 |
| C8-N9-C4 | 105.7 |

### c1cnc2c(c1)NCNC2

| bond | length (Å) |
| --- | --- |
| C1:C2 | 1.389 |
| C2:N3 | 1.334 |
| N3:C4 | 1.332 |
| C4:C5 | 1.404 |
| C5:C6 | 1.393 |
| C5-N7 | 1.396 |
| N7-C8 | 1.461 |
| C8-N9 | 1.440 |
| N9-C10 | 1.462 |
| C6:C1 | 1.385 |
| C10-C4 | 1.510 |

| angle | value (degrees) |
| --- | --- |
| C2-C1-C6 | 118.9 |
| C1-C2-N3 | 122.8 |
| C2-N3-C4 | 118.5 |
| N3-C4-C5 | 122.9 |
| N3-C4-C10 | 117.2 |
| C5-C4-C10 | 119.9 |
| C4-C5-C6 | 117.9 |
| C4-C5-N7 | 120.0 |
| C6-C5-N7 | 122.0 |
| C5-C6-C1 | 119.0 |
| C5-N7-C8 | 115.2 |
| N7-C8-N9 | 111.1 |
| C8-N9-C10 | 110.8 |
| N9-C10-C4 | 113.7 |

### c1cnc2c(c1)OCCCN2

| bond | length (Å) |
| --- | --- |
| C1:C2 | 1.384 |
| C2:N3 | 1.335 |
| N3:C4 | 1.334 |
| C4:C5 | 1.409 |
| C5:C6 | 1.384 |
| C5-O7 | 1.367 |
| O7-C8 | 1.425 |
| C8-C9 | 1.512 |
| C9-C10 | 1.515 |
| C10-N11 | 1.458 |
| C6:C1 | 1.390 |
| N11-C4 | 1.392 |

| angle | value (degrees) |
| --- | --- |
| C2-C1-C6 | 117.8 |
| C1-C2-N3 | 123.3 |
| C2-N3-C4 | 119.1 |
| N3-C4-C5 | 121.6 |
| N3-C4-N11 | 115.6 |
| C5-C4-N11 | 122.7 |
| C4-C5-C6 | 118.4 |
| C4-C5-O7 | 123.7 |
| C6-C5-O7 | 117.7 |
| C5-C6-C1 | 119.8 |
| C5-O7-C8 | 117.2 |
| O7-C8-C9 | 112.9 |
| C8-C9-C10 | 113.0 |
| C9-C10-N11 | 113.1 |